**Enthalpies of homolysis of CC(=O)Nc1nc2ccc(C(=O)O)cc2[nH]1, computed (isolated molecules, 298.15 K, from a machine-learned potential, ±3 kJ/mol)**

{"bond": "C-N", "radicals_formed": "C[C]=O + [NH]c1nc2ccc(C(=O)O)cc2[nH]1", "enthalpy_of_homolysis_kj_per_mol": 354}
{"bond": "C-C", "radicals_formed": "[CH3] + O=[C]Nc1nc2ccc(C(=O)O)cc2[nH]1", "enthalpy_of_homolysis_kj_per_mol": 385}
{"bond": "N-H", "radicals_formed": "CC(=O)NC1=Nc2ccc(C(=O)O)cc2[N]1 + [H]", "enthalpy_of_homolysis_kj_per_mol": 408}
{"bond": "N-H", "radicals_formed": "CC(=O)[N]c1nc2ccc(C(=O)O)cc2[nH]1 + [H]", "enthalpy_of_homolysis_kj_per_mol": 409}
{"bond": "C-H", "radicals_formed": "[CH2]C(=O)Nc1nc2ccc(C(=O)O)cc2[nH]1 + [H]", "enthalpy_of_homolysis_kj_per_mol": 409}
{"bond": "C-C", "radicals_formed": "CC(=O)Nc1nc2cc[c]cc2[nH]1 + O=[C]O", "enthalpy_of_homolysis_kj_per_mol": 454}
{"bond": "O-H", "radicals_formed": "CC(=O)Nc1nc2ccc(C([O])=O)cc2[nH]1 + [H]", "enthalpy_of_homolysis_kj_per_mol": 456}
{"bond": "C-O", "radicals_formed": "CC(=O)Nc1nc2ccc([C]=O)cc2[nH]1 + [OH]", "enthalpy_of_homolysis_kj_per_mol": 457}
{"bond": "C-H", "radicals_formed": "CC(=O)Nc1nc2c[c]c(C(=O)O)cc2[nH]1 + [H]", "enthalpy_of_homolysis_kj_per_mol": 477}
{"bond": "C-H", "radicals_formed": "CC(=O)Nc1nc2[c]cc(C(=O)O)cc2[nH]1 + [H]", "enthalpy_of_homolysis_kj_per_mol": 480}
{"bond": "C-H", "radicals_formed": "CC(=O)Nc1nc2ccc(C(=O)O)[c]c2[nH]1 + [H]", "enthalpy_of_homolysis_kj_per_mol": 481}
{"bond": "C-N", "radicals_formed": "CC([NH])=O + O=C(O)c1ccc2n[c][nH]c2c1", "enthalpy_of_homolysis_kj_per_mol": 510}